**Computed enthalpies of isomers (gas phase, 298.15 K)**

C10H13FO2S (±3 kJ/mol)

isomer	ΔH relative to the lowest isomer listed (kJ/mol)
CC[C@](F)(S)Oc1cc(C)ccc1O	0.0
Cc1ccc([C@H](F)CS(C)(=O)=O)cc1	17.0
CS(=O)(=O)C[C@H](F)Cc1ccccc1	19.0
CS(=O)(=O)CCCc1ccc(F)cc1	21.1
CO[C@](O)(CSC)c1ccc(F)cc1	29.9
Cc1ccc(C[C@H](F)S(C)(=O)=O)cc1	31.8
COC(S)(Cc1ccc(F)cc1)OC	84.4
C#C[C@]1(C=O)CCCC[C@@H]1S[C@H](O)F	174.9

C16H22Cl2N2O2 (±1.3 kJ/mol)

isomer	ΔH relative to the lowest isomer listed (kJ/mol)
Cc1cc(C(Cl)(Cl)[C@H]2CCOC2)c(/C=N/O)cc1[C@@H](C)CN	0.0
Cc1cc(C(Cl)(Cl)[C@H]2CCOC2)c(/C=N/O)cc1[C@H](C)CN	1.5
Cc1cc(C(Cl)(Cl)[C@H]2CCOC2)c(/C=N\O)cc1[C@@H](C)CN	8.5
Cc1cc(C(Cl)(Cl)[C@H]2CCOC2)c(/C=N\O)cc1[C@H](C)CN	9.7

C9H13N2OP (±1 kJ/mol)

isomer	ΔH relative to the lowest isomer listed (kJ/mol)
CP(C)/C(Cc1ccncc1)=N/O	0.0
CP(C)/C(Cc1ccncc1)=N\O	3.8

C7H15N3O2 (±0.9 kJ/mol)

isomer	ΔH relative to the lowest isomer listed (kJ/mol)
CN(C)[C@H](N)C(=O)NC[C@@H]1CO1	0.0
CN(C)[C@H](N)C(=O)NC[C@H]1CO1	8.6

C7H13BrO (±1.7 kJ/mol)

isomer	ΔH relative to the lowest isomer listed (kJ/mol)
OC[C@H]1CCC[C@@H](Br)C1	0.0
CC(C)(C)C[C@H](Br)C=O	33.7

C5H14O3SSi (±1.9 kJ/mol)

isomer	ΔH relative to the lowest isomer listed (kJ/mol)
CC(C)CO[SiH2]S(C)(=O)=O	0.0
CC(C)[SiH2]OCS(C)(=O)=O	0.0

C8H12O3 (±2 kJ/mol)

isomer	ΔH relative to the lowest isomer listed (kJ/mol)
CC(C)[C@H]1C[C@H](C=O)C(=O)O1	0.0
O=C(O)/C=C\[C@H]1C[C@@H]1CCO	99.9
C=C[C@H]1COC(=O)[C@@H]1COC	106.0
CC#C[C@H](CO)CCC(=O)O	118.5
CC(=O)CCC(=O)C[C@H]1CO1	135.9
O=CCC(=O)C[C@H](O)C1CC1	145.5
C=C/C=C(/OC)C(=O)CCO	181.3
C#CC[C@](O)(CC(C)=O)OC	198.1
COCCOCc1ccco1	202.0
C=C(C=O)CO/C=C/CCO	207.2
C#CCCC(=O)C[C@H](O)OC	222.7
C#CC[C@](O)(C[C@H]1CO1)OC	327.4

C6H11NO4 (±2 kJ/mol)

isomer	ΔH relative to the lowest isomer listed (kJ/mol)
NC[C@H](O)C(=O)CCC(=O)O	0.0
CO[C@](O)(CC(C)=O)C(N)=O	14.0
CO[C@](O)(CC=O)NC(C)=O	40.9
C=C(C)C[C@](O)(OC)[N+](=O)[O-]	369.4
C=CCC[C@](O)(OC)[N+](=O)[O-]	382.4